## Tautomers, calculated (isolated molecules, 298.15 K, ±2 kJ/mol)

tautomer A	tautomer B	ΔH (A to B) (kJ/mol)	ΔG (A to B) (kJ/mol)	B at equilibrium (%)
CSc1nc(OC(C)=O)co1	C=C(O)Oc1coc(SC)n1	108	112	<1